Computed reaction energies (isolated molecules, 298.15 K, from a machine-learned potential, ±3 kJ/mol):

reaction: type; reaction enthalpy (kJ/mol)
- Cc1cccc(C(N)=O)c1C(F)(F)F + water (O) ⇌ Cc1cccc(C(=O)O)c1C(F)(F)F + ammonia (N): hydrolysis of the C(=O)-N bond; 8.6
- Cc1cccc(C(N)=O)c1C(F)(F)F + chlorine (ClCl) ⇌ Cc1c(Cl)ccc(C(N)=O)c1C(F)(F)F + hydrogen chloride (Cl): chlorination of the aromatic ring; -116.4
- Cc1cccc(C(N)=O)c1C(F)(F)F + methane (C) ⇌ Cc1cccc(C)c1C(F)(F)F + formamide (NC=O): exchange of groups with methane; 23.4
- Cc1cccc(C(N)=O)c1C(F)(F)F + nitric acid (O[N+](=O)[O-]) ⇌ Cc1cc([N+](=O)[O-])cc(C(N)=O)c1C(F)(F)F + water (O): nitration of the aromatic ring with nitric acid; -117.8